Electron affinities of radicals (calculated, gas phase, 298.15 K, ±2 kJ/mol):

radical: anion | electron affinity (kJ/mol)
[CH2]C(=O)CCC(C)C#N: [CH2-]C(=O)CCC(C)C#N | 220
CC(=O)[CH]CC(C)C#N: CC(=O)[CH-]CC(C)C#N | 210
C[C](C#N)CCC(C)=O: CC(=O)CC[C-](C)C#N | 135
C[C](C#N)B(O)O: C[C-](C#N)B(O)O | 204
CC(C#N)B([O])O: CC(C#N)B([O-])O | 358